**Reaction enthalpies from bond strengths (computed, isolated molecules, 298.15 K, bond dissociation enthalpies in kcal/mol, from a machine-learned potential, ±0.5 kcal/mol)**

Clc1ccc2ccoc2c1 + chloromethane, CCl → methane, C + Clc1ccc2c(Cl)coc2c1; broken H-C in Clc1ccc2ccoc2c1 120.4, C-Cl in chloromethane, CCl 83.6; formed H-C in methane, C 104.7, C-Cl in Clc1ccc2c(Cl)coc2c1 101.2; ΔH 204.0 - 205.9 = -1.9 kcal/mol